Conformers (computed, gas phase, atoms numbered as in the SMILES, hydrogens last, ±0.004 eV):

CC(=O)O[C@@H](C)CCS(C)(=O)=O

conformer	shape	relative energy (eV)
1	C1-C2-O4-C5 -179°; C2-O4-C5-C6 158°; O4-C5-C7-C8 178°; C5-C7-C8-S9 -57°; C7-C8-S9-C10 -49°	0.000
2	C1-C2-O4-C5 -177°; C2-O4-C5-C6 141°; O4-C5-C7-C8 64°; C5-C7-C8-S9 176°; C7-C8-S9-C10 -177°	0.023
3	C1-C2-O4-C5 -179°; C2-O4-C5-C6 82°; O4-C5-C7-C8 62°; C5-C7-C8-S9 177°; C7-C8-S9-C10 -179°	0.029
4	C1-C2-O4-C5 171°; C2-O4-C5-C6 83°; O4-C5-C7-C8 50°; C5-C7-C8-S9 60°; C7-C8-S9-C10 165°	0.050
5	C1-C2-O4-C5 -180°; C2-O4-C5-C6 81°; O4-C5-C7-C8 -60°; C5-C7-C8-S9 179°; C7-C8-S9-C10 -179°	0.061

CC(=O)OCC[C@@H](C)Br

conformer	shape	relative energy (eV)
1	C1-C2-O4-C5 180°; C2-O4-C5-C6 -81°; O4-C5-C6-C7 -59°; C5-C6-C7-C8 173°	0.000
2	C1-C2-O4-C5 -179°; C2-O4-C5-C6 -179°; O4-C5-C6-C7 -61°; C5-C6-C7-C8 176°	0.004
3	C1-C2-O4-C5 -180°; C2-O4-C5-C6 80°; O4-C5-C6-C7 -177°; C5-C6-C7-C8 175°	0.022
4	C1-C2-O4-C5 -180°; C2-O4-C5-C6 84°; O4-C5-C6-C7 55°; C5-C6-C7-C8 60°	0.056
5	C1-C2-O4-C5 180°; C2-O4-C5-C6 -81°; O4-C5-C6-C7 -177°; C5-C6-C7-C8 -57°	0.057

CC(=O)OCC[C@@H](C)C(=O)O

conformer	shape	relative energy (eV)
1	C1-C2-O4-C5 -179°; C2-O4-C5-C6 180°; O4-C5-C6-C7 -61°; C5-C6-C7-C8 175°; C6-C7-C9-O10 -27°	0.000
2	C1-C2-O4-C5 176°; C2-O4-C5-C6 -90°; O4-C5-C6-C7 80°; C5-C6-C7-C8 161°; C6-C7-C9-O10 -18°	0.015
3	C1-C2-O4-C5 -179°; C2-O4-C5-C6 82°; O4-C5-C6-C7 -177°; C5-C6-C7-C8 175°; C6-C7-C9-O10 -23°	0.016
4	C1-C2-O4-C5 178°; C2-O4-C5-C6 -83°; O4-C5-C6-C7 -178°; C5-C6-C7-C8 174°; C6-C7-C9-O10 112°	0.063
5	C1-C2-O4-C5 180°; C2-O4-C5-C6 -180°; O4-C5-C6-C7 59°; C5-C6-C7-C8 63°; C6-C7-C9-O10 121°	0.065

CC(=O)OCC[C@@H](C)C(N)=O

conformer	shape	relative energy (eV)
1	C1-C2-O4-C5 -180°; C2-O4-C5-C6 102°; O4-C5-C6-C7 -74°; C5-C6-C7-C8 166°; C6-C7-C9-N10 102°; hydrogen bond N10-H···O3 2.02 Å	0.000
2	C1-C2-O4-C5 -171°; C2-O4-C5-C6 81°; O4-C5-C6-C7 59°; C5-C6-C7-C8 169°; C6-C7-C9-N10 136°	0.089
3	C1-C2-O4-C5 174°; C2-O4-C5-C6 -94°; O4-C5-C6-C7 75°; C5-C6-C7-C8 164°; C6-C7-C9-N10 149°	0.097
4	C1-C2-O4-C5 177°; C2-O4-C5-C6 -78°; O4-C5-C6-C7 -48°; C5-C6-C7-C8 -54°; C6-C7-C9-N10 51°	0.145
5	C1-C2-O4-C5 179°; C2-O4-C5-C6 179°; O4-C5-C6-C7 180°; C5-C6-C7-C8 176°; C6-C7-C9-N10 129°	0.147

CC(=O)OCC[C@@H](C)C=O

conformer	shape	relative energy (eV)
1	C1-C2-O4-C5 180°; C2-O4-C5-C6 -82°; O4-C5-C6-C7 -58°; C5-C6-C7-C8 171°; C6-C7-C9-O10 -8°	0.000
2	C1-C2-O4-C5 173°; C2-O4-C5-C6 -160°; O4-C5-C6-C7 62°; C5-C6-C7-C8 174°; C6-C7-C9-O10 132°	0.006
3	C1-C2-O4-C5 -179°; C2-O4-C5-C6 81°; O4-C5-C6-C7 -175°; C5-C6-C7-C8 171°; C6-C7-C9-O10 -5°	0.019
4	C1-C2-O4-C5 -175°; C2-O4-C5-C6 94°; O4-C5-C6-C7 -80°; C5-C6-C7-C8 -56°; C6-C7-C9-O10 28°	0.032
5	C1-C2-O4-C5 -180°; C2-O4-C5-C6 -81°; O4-C5-C6-C7 -179°; C5-C6-C7-C8 175°; C6-C7-C9-O10 123°	0.046

CC(=O)OCC[C@@H](C)CN

conformer	shape	relative energy (eV)
1	C1-C2-O4-C5 -180°; C2-O4-C5-C6 -81°; O4-C5-C6-C7 170°; C5-C6-C7-C8 149°; C6-C7-C9-N10 59°; hydrogen bond N10-H···O3 2.28 Å	0.000
2	C1-C2-O4-C5 179°; C2-O4-C5-C6 -81°; O4-C5-C6-C7 -53°; C5-C6-C7-C8 -177°; C6-C7-C9-N10 -55°	0.021
3	C1-C2-O4-C5 -180°; C2-O4-C5-C6 -178°; O4-C5-C6-C7 60°; C5-C6-C7-C8 58°; C6-C7-C9-N10 -64°	0.032
4	C1-C2-O4-C5 -180°; C2-O4-C5-C6 177°; O4-C5-C6-C7 -77°; C5-C6-C7-C8 -65°; C6-C7-C9-N10 56°	0.039
5	C1-C2-O4-C5 -178°; C2-O4-C5-C6 82°; O4-C5-C6-C7 -174°; C5-C6-C7-C8 -178°; C6-C7-C9-N10 -55°	0.043